**Proton affinities of CCC(Br)CC(C)=O, calculated (gas phase, 298.15 K, machine-learned potential, ±0.02 eV)**

ion formed	atom	proton affinity (eV)
CCC(Br)CC(C)=[OH+]	O	8.692